# Calculated bonds broken and formed (gas phase, 298.15 K, bond dissociation enthalpies in kcal/mol, machine-learned potential, ±0.5 kcal/mol)

C=Cc1cccc(SC)c1 + hydrogen chloride (Cl) -> C=Cc1cccc(Cl)c1 + methanethiol (CS): ΔH 6.2 kcal/mol
  broken: C-S in C=Cc1cccc(SC)c1 86.2, Cl-H in hydrogen chloride (Cl) 103.0
  formed: C-Cl in C=Cc1cccc(Cl)c1 96.9, S-H in methanethiol (CS) 86.1